Relaxed molecules, computed positions (Å). Atoms in the order of the SMILES, hydrogens last

COC(=O)C(=O)/C=C/[C@H](O)c1ccc(N)cc1:

{"atoms": ["C", "O", "C", "O", "C", "O", "C", "C", "C", "O", "C", "C", "C", "C", "N", "C", "C", "H", "H", "H", "H", "H", "H", "H", "H", "H", "H", "H", "H", "H"],
 "positions": [[-6.02, 1.727, 0.495], [-4.732, 1.498, 1.081], [-3.729, 1.528, 0.213], [-3.843, 1.719, -0.972], [-2.372, 1.284, 0.894], [-2.32, 1.043, 2.079], [-1.208, 1.369, -0.005], [0.021, 1.197, 0.492], [1.279, 1.243, -0.311], [0.952, 1.613, -1.64], [1.996, -0.088, -0.25], [1.422, -1.221, -0.829], [2.07, -2.444, -0.789], [3.31, -2.57, -0.153], [3.987, -3.788, -0.161], [3.884, -1.44, 0.431], [3.231, -0.215, 0.376], [-6.233, 0.968, -0.253], [-6.725, 1.671, 1.314], [-6.05, 2.707, 0.027], [-1.375, 1.58, -1.05], [0.138, 0.993, 1.551], [1.935, 1.997, 0.141], [1.724, 1.447, -2.184], [0.46, -1.137, -1.317], [1.618, -3.312, -1.251], [4.645, -3.906, 0.591], [3.395, -4.595, -0.264], [4.848, -1.519, 0.915], [3.693, 0.653, 0.83]]}

NC[C@H](Cc1ccco1)B(O)O:

{"atoms": ["N", "C", "C", "C", "C", "C", "C", "C", "O", "B", "O", "O", "H", "H", "H", "H", "H", "H", "H", "H", "H", "H", "H", "H"],
 "positions": [[-1.581, 2.184, -0.604], [-0.353, 1.381, -0.477], [-0.658, -0.096, -0.73], [0.58, -0.969, -0.475], [1.087, -0.886, 0.919], [2.272, -0.518, 1.469], [2.121, -0.641, 2.89], [0.855, -1.072, 3.094], [0.207, -1.226, 1.906], [-1.288, -0.345, -2.167], [-2.057, 0.583, -2.789], [-1.049, -1.539, -2.787], [-1.37, 3.17, -0.52], [-2.212, 1.959, 0.156], [0.351, 1.742, -1.23], [0.126, 1.505, 0.498], [-1.418, -0.398, 0.004], [0.338, -2.004, -0.72], [1.392, -0.673, -1.142], [3.145, -0.199, 0.927], [2.854, -0.438, 3.65], [0.287, -1.309, 3.973], [-2.129, 1.366, -2.209], [-1.5, -1.58, -3.634]]}

C[S@](=O)[C@@H](C#N)C[C@H]1CO1:

{"atoms": ["C", "S", "O", "C", "C", "N", "C", "C", "C", "O", "H", "H", "H", "H", "H", "H", "H", "H", "H"],
 "positions": [[0.813, 0.264, 3.077], [1.009, 1.113, 1.511], [0.167, 2.324, 1.56], [0.127, -0.115, 0.457], [-1.152, -0.493, 1.045], [-2.163, -0.777, 1.531], [-0.042, 0.512, -0.929], [-0.626, -0.478, -1.892], [-0.101, -0.613, -3.247], [0.244, -1.562, -2.231], [-0.246, 0.198, 3.318], [1.272, -0.721, 3.016], [1.332, 0.872, 3.813], [0.775, -0.991, 0.397], [-0.673, 1.397, -0.846], [0.942, 0.825, -1.283], [-1.651, -0.782, -1.705], [0.711, 0.029, -3.562], [-0.737, -0.999, -4.032]]}

CC(C)(C)COC(=O)/C=C\N:

{"atoms": ["C", "C", "C", "C", "C", "O", "C", "O", "C", "C", "N", "H", "H", "H", "H", "H", "H", "H", "H", "H", "H", "H", "H", "H", "H", "H"],
 "positions": [[0.501, 2.259, 1.042], [-0.802, 1.492, 0.834], [-1.916, 2.463, 0.449], [-1.184, 0.752, 2.112], [-0.651, 0.509, -0.316], [0.383, -0.427, 0.009], [0.625, -1.361, -0.93], [0.004, -1.4, -1.982], [1.678, -2.273, -0.544], [2.06, -3.285, -1.364], [1.537, -3.559, -2.574], [0.789, 2.789, 0.132], [0.383, 2.996, 1.838], [1.311, 1.586, 1.315], [-2.859, 1.936, 0.288], [-1.667, 3.006, -0.464], [-2.07, 3.193, 1.244], [-0.407, 0.046, 2.402], [-2.117, 0.201, 1.979], [-1.325, 1.46, 2.93], [-0.386, 1.027, -1.239], [-1.582, -0.034, -0.49], [2.16, -2.145, 0.409], [2.852, -3.949, -1.044], [1.886, -4.318, -3.121], [0.799, -2.963, -2.916]]}

CS[C@H](O)CC=O:

{"atoms": ["C", "S", "C", "O", "C", "C", "O", "H", "H", "H", "H", "H", "H", "H", "H"],
 "positions": [[-1.958, -0.76, -1.519], [-0.54, -1.247, -0.525], [-0.287, 0.337, 0.336], [-0.025, 1.408, -0.53], [0.807, 0.153, 1.381], [2.2, 0.026, 0.827], [2.519, 0.302, -0.307], [-1.703, 0.102, -2.13], [-2.205, -1.601, -2.162], [-2.812, -0.53, -0.885], [-1.224, 0.58, 0.834], [0.84, 1.23, -0.92], [0.602, -0.712, 2.014], [0.822, 1.027, 2.041], [2.964, -0.316, 1.545]]}

CC(C)c1cc(C(C)C)on1:

{"atoms": ["C", "C", "C", "C", "C", "C", "C", "C", "C", "O", "N", "H", "H", "H", "H", "H", "H", "H", "H", "H", "H", "H", "H", "H", "H", "H"],
 "positions": [[0.755, -2.067, 2.539], [-0.084, -0.791, 2.522], [0.616, 0.334, 3.283], [-0.375, -0.371, 1.117], [0.543, -0.001, 0.091], [-0.247, 0.286, -0.973], [0.033, 0.739, -2.366], [-0.597, 2.106, -2.628], [-0.458, -0.293, -3.381], [-1.538, 0.108, -0.641], [-1.612, -0.311, 0.693], [0.932, -2.39, 3.565], [0.256, -2.873, 2.004], [1.724, -1.895, 2.069], [-1.048, -0.993, 2.992], [1.581, 0.561, 2.83], [0.792, 0.039, 4.316], [0.017, 1.242, 3.28], [1.616, 0.045, 0.137], [1.118, 0.827, -2.445], [-1.68, 2.047, -2.534], [-0.235, 2.85, -1.92], [-0.357, 2.442, -3.637], [0.007, -1.263, -3.216], [-0.221, 0.036, -4.393], [-1.537, -0.414, -3.304]]}

CC(=O)O[C@H](Br)CC#N:

{"atoms": ["C", "C", "O", "O", "C", "Br", "C", "C", "N", "H", "H", "H", "H", "H", "H"],
 "positions": [[2.088, -1.334, -0.754], [0.823, -1.24, 0.033], [0.454, -1.977, 0.9], [0.087, -0.159, -0.382], [-1.144, 0.017, 0.253], [-2.525, -1.03, -0.644], [-1.513, 1.485, 0.161], [-0.53, 2.304, 0.873], [0.253, 2.93, 1.448], [2.722, -2.101, -0.325], [1.845, -1.589, -1.783], [2.596, -0.372, -0.759], [-1.113, -0.36, 1.27], [-1.546, 1.787, -0.884], [-2.498, 1.641, 0.596]]}

C=CC(C=C)S/C=C/COC:

{"atoms": ["C", "C", "C", "C", "C", "S", "C", "C", "C", "O", "C", "H", "H", "H", "H", "H", "H", "H", "H", "H", "H", "H", "H", "H", "H"],
 "positions": [[3.418, -2.716, -0.571], [2.22, -2.273, -0.95], [1.42, -1.228, -0.228], [2.132, -0.572, 0.907], [1.656, -0.536, 2.151], [0.96, 0.022, -1.493], [-0.203, 0.963, -0.587], [-1.235, 1.591, -1.155], [-2.142, 2.508, -0.395], [-3.504, 2.141, -0.503], [-3.788, 0.937, 0.174], [3.925, -3.48, -1.141], [3.912, -2.341, 0.313], [1.752, -2.678, -1.84], [0.486, -1.672, 0.123], [3.067, -0.083, 0.661], [2.192, -0.037, 2.944], [0.721, -1.016, 2.407], [0.005, 1.078, 0.474], [-1.443, 1.462, -2.212], [-1.838, 2.541, 0.659], [-2.085, 3.519, -0.799], [-4.857, 0.769, 0.089], [-3.253, 0.09, -0.262], [-3.518, 1.013, 1.233]]}